**Enthalpies of homolysis of CC(=O)OCC(C)(C)Cc1ccccc1 (computed, gas phase, 298.15 K, ±3 kJ/mol)**

bond	radicals formed	enthalpy of homolysis (kJ/mol)
C-H	CC(=O)OCC(C)(C)Cc1cc[c]cc1 + [H] (hydrogen atom)	472
C-H	CC(=O)OCC(C)(C)Cc1c[c]ccc1 + [H] (hydrogen atom)	471
C-H	CC(=O)OCC(C)(C)Cc1[c]cccc1 + [H] (hydrogen atom)	470
C-C	[CH2]C(C)(C)COC(C)=O + [c]1ccccc1 (phenyl radical)	437
C-H	[CH2]C(C)(COC(C)=O)Cc1ccccc1 + [H] (hydrogen atom)	431
C-O	C[C]=O (acetyl radical) + CC(C)(C[O])Cc1ccccc1	417
C-H	[CH2]C(=O)OCC(C)(C)Cc1ccccc1 + [H] (hydrogen atom)	412
C-H	CC(=O)O[CH]C(C)(C)Cc1ccccc1 + [H] (hydrogen atom)	410
C-C	[CH3] (methyl radical) + CC(C)(CO[C]=O)Cc1ccccc1	393
C-H	CC(=O)OCC(C)(C)[CH]c1ccccc1 + [H] (hydrogen atom)	387
C-O	CC([O])=O + [CH2]C(C)(C)Cc1ccccc1	379
C-C	[CH2]OC(C)=O + C[C](C)Cc1ccccc1	367
C-C	C[C](COC(C)=O)Cc1ccccc1 + [CH3] (methyl radical)	366
C-C	C[C](C)COC(C)=O + [CH2]c1ccccc1 (benzyl radical)	320